Computed forces (±9 meV/Å), one bond to hydrogen stretched or pressed. Atoms in the order of the SMILES, hydrogens last

molecule,bond,relaxed length (Å),length (Å),"force on H, away from its neighbour (meV/Å)",energy above the relaxed shape (meV)
N#CCCC(=O)O/N=C/c1ccc([N+](=O)[O-])cc1,C12–H25,1.078,1.293,-4328,569
CC(C)(C)C(=C=O)COC(F)(F)F,C3–H18,1.090,1.418,-4459,985
N#CC[C@@H](Br)c1ccc(N)cc1,N10–H19,1.006,0.885,8216,434
CC(=O)O/N=C/[Si](C)(C)C,C10–H21,1.092,0.960,6334,363
C#C/C=C/C=C/[S@@](C)=O,C8–H16,1.088,0.958,6418,367
CC(=O)N[C@@H](F)CB(O)O,C5–H15,1.089,1.306,-3975,530
C#C/C=C/[C@@H](OC=C)c1ccccc1,C13–H25,1.081,1.405,-4765,1044